# Vibrations, calculated (isolated molecules, harmonic)

## C#CCCC[C@@H](Br)CCO, C8H13BrO

Vibrational wavenumbers, cm⁻¹: 36, 50, 66, 73, 116, 156, 173, 202, 230, 261, 316, 337, 384, 415, 526, 539, 570, 645, 649, 744, 826, 873, 918, 952, 1024, 1046, 1066, 1074, 1093, 1115, 1134, 1171, 1177, 1248, 1268, 1273, 1298, 1325, 1328, 1348, 1372, 1407, 1417, 1456, 1465, 1480, 1485, 1509, 1528, 2177, 3010, 3021, 3032, 3036, 3048, 3060, 3070, 3074, 3088, 3109, 3122, 3464, 3866
Zero-point energy: 5.291 eV
Entropy at 298.15 K (vibrations below 60 cm^-1 counted as 60): 474.3 J/(mol K)
Rotational constants (GHz): 1.490, 0.389, 0.336

## C#CCCC[C@@H](Br)c1ccc(Cl)cc1, C12H12BrCl

Vibrational wavenumbers, cm⁻¹: 26, 33, 46, 59, 108, 128, 157, 184, 212, 256, 315, 325, 349, 376, 414, 421, 463, 526, 565, 602, 647, 650, 651, 698, 730, 767, 837, 839, 848, 867, 927, 956, 968, 982, 1034, 1040, 1081, 1117, 1121, 1130, 1173, 1198, 1206, 1222, 1261, 1284, 1317, 1327, 1345, 1367, 1392, 1404, 1444, 1473, 1491, 1496, 1531, 1622, 1646, 2172, 3034, 3047, 3054, 3085, 3090, 3106, 3119, 3180, 3186, 3212, 3214, 3462
Zero-point energy: 5.555 eV
Entropy at 298.15 K (vibrations below 60 cm^-1 counted as 60): 509.9 J/(mol K)
Rotational constants (GHz): 0.704, 0.232, 0.190

## C=C(C)[C@@H](Br)CC, C6H11Br

Vibrational wavenumbers, cm⁻¹: 77, 117, 161, 176, 195, 212, 290, 312, 412, 470, 529, 662, 752, 778, 842, 924, 925, 987, 1018, 1057, 1071, 1114, 1136, 1209, 1276, 1316, 1357, 1371, 1415, 1419, 1458, 1485, 1499, 1504, 1505, 1515, 1697, 3037, 3040, 3059, 3094, 3102, 3108, 3121, 3126, 3135, 3144, 3234
Zero-point energy: 4.243 eV
Entropy at 298.15 K (vibrations below 60 cm^-1 counted as 60): 392.1 J/(mol K)
Rotational constants (GHz): 2.166, 1.194, 0.940

## C=C(C)[C@@H](Br)CCC(F)(F)F, C7H10BrF3

Vibrational wavenumbers, cm⁻¹: 30, 54, 71, 92, 129, 159, 178, 222, 226, 282, 367, 404, 428, 466, 538, 545, 566, 646, 681, 767, 778, 829, 867, 929, 963, 1005, 1044, 1065, 1073, 1089, 1144, 1178, 1212, 1256, 1287, 1314, 1336, 1348, 1369, 1419, 1429, 1459, 1482, 1490, 1501, 1514, 1697, 3035, 3067, 3076, 3099, 3103, 3117, 3134, 3137, 3145, 3236
Zero-point energy: 4.406 eV
Entropy at 298.15 K (vibrations below 60 cm^-1 counted as 60): 468.8 J/(mol K)
Rotational constants (GHz): 1.228, 0.359, 0.313

## C=C(C)[C@@H](Br)CCCC, C8H15Br

Vibrational wavenumbers, cm⁻¹: 51, 77, 80, 104, 158, 173, 188, 221, 249, 273, 311, 404, 453, 499, 534, 660, 728, 769, 799, 847, 871, 923, 942, 978, 1008, 1029, 1061, 1071, 1105, 1133, 1139, 1207, 1238, 1276, 1318, 1326, 1340, 1363, 1378, 1407, 1418, 1418, 1458, 1484, 1488, 1497, 1500, 1507, 1508, 1515, 1697, 3021, 3030, 3034, 3037, 3048, 3058, 3076, 3094, 3102, 3108, 3116, 3126, 3133, 3143, 3232
Zero-point energy: 5.799 eV
Entropy at 298.15 K (vibrations below 60 cm^-1 counted as 60): 450.7 J/(mol K)
Rotational constants (GHz): 1.634, 0.569, 0.490

## C=C(C)[C@@H](Br)CCCC#N, C8H12BrN

Vibrational wavenumbers, cm⁻¹: 27, 53, 76, 106, 147, 162, 182, 212, 272, 289, 322, 369, 426, 467, 534, 585, 664, 762, 771, 810, 868, 888, 926, 973, 1011, 1032, 1070, 1081, 1091, 1110, 1181, 1197, 1248, 1310, 1314, 1338, 1366, 1368, 1406, 1420, 1458, 1482, 1485, 1499, 1500, 1513, 1697, 2297, 3035, 3046, 3055, 3064, 3087, 3100, 3101, 3113, 3116, 3136, 3144, 3234
Zero-point energy: 4.996 eV
Entropy at 298.15 K (vibrations below 60 cm^-1 counted as 60): 458.4 J/(mol K)
Rotational constants (GHz): 1.292, 0.482, 0.429